A relaxed molecule: computed positions (nm); atoms in the order of the SMILES, hydrogens last

atom  x (nm)   y (nm)   z (nm)
N1    0.2189   -0.2174  0.1057
C2    0.1539   -0.1453  0.0427
C3    0.0670   -0.0580  -0.0368
C4    -0.0546  -0.1379  -0.0872
C5    -0.0157  -0.2557  -0.1735
O6    0.0556   -0.2044  -0.2853
C7    0.0234   0.0639   0.0414
C8    0.0105   0.0619   0.1800
C9    -0.0355  0.1737   0.2487
C10   -0.0686  0.2880   0.1774
Cl11  -0.1248  0.4281   0.2620
C12   -0.0566  0.2922   0.0392
C13   -0.0105  0.1798   -0.0280
H14   0.1245   -0.0263  -0.1239
H15   -0.1131  -0.1724  -0.0018
H16   -0.1171  -0.0698  -0.1451
H17   0.0464   -0.3253  -0.1164
H18   -0.1057  -0.3084  -0.2058
H19   0.0920   -0.2777  -0.3350
H20   0.0379   -0.0268  0.2355
H21   -0.0449  0.1726   0.3562
H22   -0.0823  0.3824   -0.0144
H23   -0.0005  0.1828   -0.1357

Bonds of each atom but hydrogen, with their lengths:
N1: C2 0.1157
C2: N1 0.1157, C3 0.1466
C3: C2 0.1466, C4 0.1540, C7 0.1512, H14 0.1091
C4: C3 0.1540, C5 0.1511, H15 0.1091, H16 0.1091
C5: C4 0.1511, O6 0.1422, H17 0.1094, H18 0.1092
O6: C5 0.1422, H19 0.0957
C7: C3 0.1512, C8 0.1392, C13 0.1393
C8: C7 0.1392, C9 0.1391, H20 0.1082
C9: C8 0.1391, C10 0.1387, H21 0.1079
C10: C9 0.1387, Cl11 0.1730, C12 0.1388
Cl11: C10 0.1730
C12: C10 0.1388, C13 0.1388, H22 0.1080
C13: C7 0.1393, C12 0.1388, H23 0.1082

Triple bond: N1#C2
Aromatic bonds: C7:C8, C7:C13, C8:C9, C9:C10, C10:C12, C12:C13

SMILES: N#C[C@@H](CCO)c1ccc(Cl)cc1